# Geometry (computed, gas phase, Å, at the energy minimum)

41
C16H19BrN2O2S
N 2.079 0.950 1.116
C -0.679 0.408 -1.220
C -0.141 -1.374 0.302
C 0.495 -3.142 1.627
H 1.824 0.641 -1.638
H 3.075 2.609 0.201
H -0.910 -3.827 3.118
C -2.443 -0.623 0.085
H 1.813 3.002 1.389
C 2.650 -0.024 0.197
S -3.194 -2.313 2.900
C 0.288 -0.404 -0.664
C -0.929 3.498 -3.161
O 0.388 1.251 -3.207
H -1.208 3.086 -4.127
H -4.021 -0.532 4.184
H -2.778 0.872 -1.372
H -1.576 4.325 -2.893
H 1.691 -1.483 -2.801
O -1.115 2.519 -2.132
H 1.364 2.413 -0.202
C 1.752 -0.253 -1.025
H 2.787 -0.959 0.733
H -2.262 -0.383 3.996
H -3.358 0.094 2.667
H 3.312 -1.207 -2.167
H 2.231 -2.344 -1.347
C -1.739 -2.297 1.893
C -3.194 -0.604 3.482
H 1.269 -3.845 1.908
H 3.630 0.298 -0.188
C 2.096 2.309 0.599
C -2.039 0.275 -0.861
Br -4.324 -0.826 0.218
C -0.747 -3.168 2.278
C 2.276 -1.402 -1.886
H 2.590 0.919 1.987
H 0.109 3.815 -3.197
N 0.812 -2.248 0.723
C -1.494 -1.433 0.776
C -0.379 1.405 -2.290
SMILES: CNC[C@@H](C)c1c(C(=O)OC)cc(Br)c2c(SC)ccnc12